Electron affinities of radicals, calculated (isolated molecules, 298.15 K, ±0.02 eV)

radical: anion | electron affinity (eV)
- C(=CC1CC2=C[N]C=C2O1)C1CC1: C(=CC1Cc2c[n-]cc2O1)C1CC1 | 1.926
- C(=Cc1ncc[nH]1)C1=CN=N[N]1: C(=Cc1ncc[nH]1)c1cnn[n-]1 | 3.263
- C1=CN=C(C=Cc2cnn[nH]2)[N]1: C(=Cc1cnn[nH]1)c1ncc[n-]1 | 3.271
- C(=Cc1ccc2scnc2c1)C1=N[N]C=N1: C(=Cc1nc[n-]n1)c1ccc2scnc2c1 | 3.293